# Geometry of N[C@H]1C[C@@H]2[C@H](CC[C@@H]1/C=C/O)[C@@H](NCc1ccoc1)[C@H]2C(F)F, C17H24F2N2O2, calculated (isolated molecules, Å, at the energy minimum)

Rotational constants (GHz): 0.529, 0.097, 0.086

47
N[C@H]1C[C@@H]2[C@H](CC[C@@H]1/C=C/O)[C@@H](NCc1ccoc1)[C@H]2C(F)F C17H24F2N2O2
C -0.463 4.908 0.178
F -1.124 2.301 3.042
H 1.807 -6.870 -2.974
C -0.532 -0.023 -0.300
N 1.466 -4.046 1.033
C 0.363 -4.463 -1.583
H 0.897 -1.946 2.237
H -2.247 1.239 1.795
C -1.387 1.104 2.448
H -0.130 -2.286 -2.841
O 1.005 -6.475 -2.632
C -0.165 0.582 1.755
C 0.489 -3.100 0.493
C 0.236 3.631 0.505
C 0.117 6.220 0.106
H -1.584 0.177 -0.518
C 0.735 -1.755 1.172
H 1.698 -2.854 -1.238
C 0.145 -0.607 -1.524
H -0.697 2.550 -0.932
N -0.547 2.482 0.068
H -2.605 4.392 -0.159
H -1.279 -2.236 -1.526
C -0.226 -2.069 -1.776
C 0.092 1.218 0.361
C -0.417 -0.777 1.051
H -0.657 -4.832 -1.530
F -1.746 0.248 3.451
H 1.175 1.243 0.169
H 1.342 -4.955 0.607
H 1.331 -4.157 2.029
C -0.894 7.064 -0.210
H 2.329 -4.916 -2.208
H -1.336 -1.270 1.373
H -0.122 -0.007 -2.397
H -0.944 8.124 -0.372
O -2.061 6.386 -0.347
H -0.548 -3.400 0.712
C 0.648 -3.093 -1.036
H 1.231 -0.528 -1.419
H 1.241 3.640 0.059
H 1.146 6.488 0.268
C -1.779 5.075 -0.105
H 1.667 -1.323 0.796
C 1.296 -5.235 -2.133
H 0.371 3.548 1.585
H 0.663 0.604 2.464